# Deprotonation enthalpies, computed (gas phase, 298.15 K, from a machine-learned potential, ±0.6 kcal/mol)

## O=C1CCCC1Br

ion formed	atom	deprotonation enthalpy (kcal/mol)
O=C1[CH-]CCC1Br	C	356.1
O=C1CCC[C-]1Br	C	356.3

## CN(C)c1ccc(C(=O)O)nc1

ion formed	atom	deprotonation enthalpy (kcal/mol)
CN(C)c1ccc(C(=O)[O-])nc1	O	349.2

## ON=Cc1nnn(CC(O)NCc2ccc3nc[nH]c3c2)n1

ion formed	atom	deprotonation enthalpy (kcal/mol)
[O-]N=Cc1nnn(CC(O)NCc2ccc3nc[nH]c3c2)n1	O	324.6
ON=Cc1nnn(CC(O)NCc2ccc3nc[n-]c3c2)n1	N	336.4
[O-]C(Cn1nnc(C=NO)n1)NCc1ccc2nc[nH]c2c1	O	347.4
ON=Cc1nnn(CC(O)[N-]Cc2ccc3nc[nH]c3c2)n1	N	354.7

## C#Cc1nc(O)cc(C(C)(C)C)n1

ion formed	atom	deprotonation enthalpy (kcal/mol)
C#Cc1nc([O-])cc(C(C)(C)C)n1	O	334.5
[C-]#Cc1nc(O)cc(C(C)(C)C)n1	C	365.5